A distorted molecule, computed forces (meV/Å, ±9) and positions (Å). Atoms in the order of the SMILES, hydrogens last

COCCC[C@@H](Cl)OC

Energy above the relaxed shape: 5513 meV

atom Fx Fy Fz x y z
C1 22473 5663 3532 1.063 -1.091 -2.594
O2 -1070 -668 -1417 1.425 -0.533 -1.301
C3 -1186 3771 661 1.078 -1.466 -0.280
C4 895 -3466 660 1.334 -0.670 1.024
C5 3191 -3099 -4590 0.622 0.670 1.240
C6 -660 -7538 -4437 -0.769 0.715 0.924
Cl7 -96 -183 50 -1.654 -0.637 1.958
O8 -5058 9006 539 -1.210 1.811 1.203
C9 -1446 -4796 6548 -2.502 2.186 0.572
H10 -780 1083 266 1.761 -1.982 -2.803
H11 -20860 -6885 -2180 0.307 -1.364 -2.708
H12 165 839 -891 1.334 -0.347 -3.288
H13 -747 -534 -137 0.029 -1.669 -0.350
H14 1171 -1902 348 1.647 -2.315 -0.443
H15 -614 212 -312 1.134 -1.356 1.869
H16 -355 1627 0 2.441 -0.764 1.084
H17 -5 1061 -9 1.131 1.266 0.502
H18 585 1687 4069 0.840 0.927 2.169
H19 1299 473 2455 -1.114 0.358 -0.193
H20 2701 2519 -2085 -3.417 1.399 1.235
H21 11 2657 1037 -2.796 3.155 0.677
H22 388 -1526 -4110 -2.592 1.937 -0.383